## Calculated heats of reaction (isolated molecules, 298.15 K, ±3 kJ/mol)

| reaction | ΔH (kJ/mol) | Gibbs energy of reaction (kJ/mol) |
| --- | --- | --- |
| CC(CC[N+](=O)[O-])P(C)(C)=O + C -> CC(C)P(C)(C)=O + CC[N+](=O)[O-] | 12.8 | -0.7 |
| CC(CC[N+](=O)[O-])P(C)(C)=O + C -> CC + CP(C)(=O)CCC[N+](=O)[O-] | 10.8 | 6.6 |
| CC(CC[N+](=O)[O-])P(C)(C)=O + ClCl -> CP(C)(=O)C(CCl)CC[N+](=O)[O-] + Cl | -113.6 | -109.9 |
| CC(CC[N+](=O)[O-])P(C)(C)=O + 3 [H][H] -> CC(CCN)P(C)(C)=O + 2 O | -432.6 | -416.9 |
| CC(CC[N+](=O)[O-])S(C)(=O)=O + C -> CCC(C)S(C)(=O)=O + C[N+](=O)[O-] | 19.3 | 5.7 |
| CC(CC[N+](=O)[O-])S(C)(=O)=O + C -> CCC[N+](=O)[O-] + CCS(C)(=O)=O | 14.2 | 1.5 |
| CC(CC[N+](=O)[O-])S(C)(=O)=O + 3 [H][H] -> CC(CCN)S(C)(=O)=O + 2 O | -433.1 | -420.4 |
| CC(CC[N+](=O)[O-])S(C)(=O)=O + ClCl -> CC(Cl)(CC[N+](=O)[O-])S(C)(=O)=O + Cl | -112.4 | -108.0 |